## Computed electron affinities of radicals (gas phase, 298.15 K, ±0.5 kcal/mol)

| radical | anion | electron affinity (kcal/mol) |
| --- | --- | --- |
| [NH]CCSCC=O | [NH-]CCSCC=O | 28.2 |
| [NH]CCSCF | [NH-]CCSCF | 29.4 |
| [NH]CCSCCl | [NH-]CCSCCl | 31.7 |
| NC(=O)[CH]SCC1CC1 | NC(=O)[CH-]SCC1CC1 | 41.9 |
| NCCS[CH]C(N)=O | NCCS[CH-]C(N)=O | 43.0 |
| NC(=O)[CH]SCc1ccccc1 | NC(=O)[CH-]SCc1ccccc1 | 45.9 |
| NC(=O)[CH]SCF | NC(=O)[CH-]SCF | 47.8 |
| NCCS[CH]C(=O)O | NCCS[CH-]C(=O)O | 48.2 |
| NCCS[CH]C=O | NCCS[CH-]C=O | 49.2 |
| NC(=O)[CH]SCC(F)(F)F | NC(=O)[CH-]SCC(F)(F)F | 49.9 |
| NC(=O)[CH]SCC=O | NC(=O)[CH-]SCC=O | 50.6 |
| NC(=O)CS[CH]C=O | NC(=O)CS[CH-]C=O | 59.3 |
| [NH]C(=O)CSCC1CC1 | [NH-]C(=O)CSCC1CC1 | 69.9 |
| [NH]C(=O)CSCc1ccccc1 | [NH-]C(=O)CSCc1ccccc1 | 73.6 |
| [NH]C(=O)CSCCN | [NH-]C(=O)CSCCN | 75.1 |
| [NH]C(=O)CSCF | [NH-]C(=O)CSCF | 75.9 |
| [NH]C(=O)CSCC(F)(F)F | [NH-]C(=O)CSCC(F)(F)F | 78.8 |
| [NH]C(=O)CSCC=O | [NH-]C(=O)CSCC=O | 79.0 |
| NCCSCC([O])=O | NCCSCC(=O)[O-] | 84.8 |